# Reaction energies (computed, gas phase, 298.15 K, ±0.04 eV)

| reaction | type | ΔH (eV) |
| --- | --- | --- |
| COc1ccc2cc(C(C)(C)C)oc2c1 + nitric acid (O[N+](=O)[O-]) -> COc1cc2oc(C(C)(C)C)cc2cc1[N+](=O)[O-] + water (O) | nitration of the aromatic ring with nitric acid | -1.095 |
| COc1ccc2cc(C(C)(C)C)oc2c1 + methane (C) -> ethane (CC) + COc1ccc2cc(C(C)C)oc2c1 | exchange of groups with methane | 0.221 |
| COc1ccc2cc(C(C)(C)C)oc2c1 + chlorine (ClCl) -> COc1ccc2cc(C(C)(C)C)oc2c1Cl + hydrogen chloride (Cl) | chlorination of the aromatic ring | -1.118 |
| COc1ccc2cc(C(C)(C)C)oc2c1 + nitric acid (O[N+](=O)[O-]) -> COc1ccc2cc(C(C)(C)C)oc2c1[N+](=O)[O-] + water (O) | nitration of the aromatic ring with nitric acid | -0.940 |
| CSc1nc(C(O)c2scc(N(C)C)c2C=NO)no1 + methane (C) -> C=NO + CSc1nc(C(O)c2scc(N(C)C)c2C)no1 | exchange of groups with methane | 0.473 |
| CSc1nc(C(O)c2scc(N(C)C)c2C=NO)no1 + hydrogen ([H][H]) -> CSc1nc(C(O)c2scc(N(C)C)c2CNO)no1 | hydrogenation of the C=N bond | -0.603 |
| CSc1nc(C(O)c2scc(N(C)C)c2C=NO)no1 + chlorine (ClCl) -> CSc1nc(C(O)c2sc(Cl)c(N(C)C)c2C=NO)no1 + hydrogen chloride (Cl) | chlorination of the aromatic ring | -0.849 |
| CSc1nc(C(O)c2scc(N(C)C)c2C=NO)no1 + hydrogen peroxide (OO) -> CN(C)c1csc(C(O)c2noc(S(C)=O)n2)c1C=NO + water (O) | oxidation of the sulfur atom with hydrogen peroxide | -1.745 |
| O=C(C=CCc1ccccc1)C[N+](=O)[O-] + water (O) -> O=C(CC(O)Cc1ccccc1)C[N+](=O)[O-] | addition of water to the C=C bond | -0.495 |
| O=C(C=CCc1ccccc1)C[N+](=O)[O-] + methanol (CO) -> COC(O)(C=CCc1ccccc1)C[N+](=O)[O-] | addition of methanol to the carbonyl group | -0.488 |
| O=C(C=CCc1ccccc1)C[N+](=O)[O-] + chlorine (ClCl) -> O=C(C=CCc1ccccc1)C(Cl)[N+](=O)[O-] + hydrogen chloride (Cl) | chlorination of a saturated carbon | -1.015 |
| O=C(C=CCc1ccccc1)C[N+](=O)[O-] + hydrogen ([H][H]) -> O=[N+]([O-])CC(O)C=CCc1ccccc1 | hydrogenation of the C=O bond | -0.726 |
| C#CC(N)NC(=O)c1ccccc1 + chlorine (ClCl) -> C#CC(N)(Cl)NC(=O)c1ccccc1 + hydrogen chloride (Cl) | chlorination of a saturated carbon | -1.116 |
| C#CC(N)NC(=O)c1ccccc1 + methane (C) -> C#CC(N)NC=O + toluene (Cc1ccccc1) | exchange of groups with methane | 0.389 |
| C#CC(N)NC(=O)c1ccccc1 + water (O) -> C#CC(N)N + benzoic acid (O=C(O)c1ccccc1) | hydrolysis of the C(=O)-N bond | 0.218 |
| C#CC(N)NC(=O)c1ccccc1 + nitric acid (O[N+](=O)[O-]) -> C#CC(N)NC(=O)c1ccccc1[N+](=O)[O-] + water (O) | nitration of the aromatic ring with nitric acid | -1.097 |